Reaction enthalpies from bond strengths (computed, gas phase, 298.15 K, bond dissociation enthalpies in kJ/mol, machine-learned potential, ±2 kJ/mol)

C#Cc1ccc(CO)s1 + ammonia (N) -> Nc1ccc(CO)s1 + acetylene (C#C)
Broken: C-C in C#Cc1ccc(CO)s1 603, N-H in ammonia (N) 449
Formed: C-N in Nc1ccc(CO)s1 439, C-H in acetylene (C#C) 557
ΔH = 1052 - 996 = 56 kJ/mol